Calculated positions (nm), displacements from the relaxed shape (nm), forces (kJ/mol/nm, ±9) and work on the way back, half of force times distance (kJ/mol), distorted molecules. Atoms in the order of the SMILES, hydrogens last

## CS(=O)(=O)[C@H]1C=C[C@@H]([SiH3])C=C1

atom,x (nm),y (nm),z (nm),dx (nm),dy (nm),dz (nm),Fx (kJ/mol/nm),Fy (kJ/mol/nm),Fz (kJ/mol/nm),work (kJ/mol)
C1,-0.1676,0.1501,0.0584,-0.0031,-0.0019,0.0021,1570,383,-1149,4.0
S2,-0.0823,0.1120,0.2047,-0.0020,0.0018,-0.0010,-310,-2173,456,1.9
O3,-0.0125,0.2262,0.2501,0.0002,-0.0013,-0.0035,422,1348,513,1.7
O4,-0.1735,0.0405,0.2916,-0.0011,-0.0001,0.0006,406,524,-396,0.4
C5,0.0464,-0.0071,0.1559,0.0000,0.0010,0.0004,-351,379,-614,-0.1
C6,-0.0139,-0.1324,0.1044,0.0010,0.0009,0.0029,442,-287,-2822,4.0
C7,0.0065,-0.1756,-0.0250,-0.0039,0.0031,-0.0035,74,-184,2068,4.0
C8,0.1002,-0.1084,-0.1196,0.0006,0.0008,-0.0003,-397,-1142,-489,0.5
Si9,0.0020,-0.0562,-0.2725,0.0015,-0.0008,-0.0013,-278,-107,-66,0.1
C10,0.1684,0.0045,-0.0590,-0.0017,-0.0036,0.0003,1594,2136,159,5.2
C11,0.1468,0.0560,0.0632,0.0011,0.0010,-0.0001,-545,-621,-43,0.6
H12,-0.2075,0.0630,0.0125,0.0018,0.0004,-0.0018,-422,-666,-138,0.4
H13,-0.2401,0.2210,0.0839,0.0011,-0.0023,-0.0018,-1257,837,477,2.1
H14,-0.0987,0.1998,-0.0121,-0.0045,0.0021,0.0006,-125,-305,348,-0.1
H15,0.0909,-0.0267,0.2512,-0.0010,0.0005,-0.0022,304,15,829,1.1
H16,-0.0798,-0.1866,0.1669,0.0013,0.0010,-0.0006,-439,-405,603,0.7
H17,-0.0332,-0.2733,-0.0539,0.0025,-0.0020,-0.0002,-89,435,18,0.5
H18,0.1745,-0.1826,-0.1568,0.0012,-0.0024,0.0017,-336,324,138,0.5
H19,-0.0627,-0.1753,-0.3340,0.0009,-0.0017,-0.0018,115,142,124,0.2
H20,0.0901,0.0069,-0.3712,-0.0011,-0.0009,-0.0020,128,86,-108,0.0
H21,-0.1029,0.0396,-0.2313,0.0003,-0.0018,-0.0003,59,-35,-21,0.0
H22,0.2455,0.0576,-0.1196,0.0005,0.0003,0.0006,-609,-563,347,0.1
H23,0.1992,0.1426,0.1021,-0.0001,0.0016,0.0012,44,-123,-235,0.2

Sum of the work: 28.0 kJ/mol. Energy above the relaxed shape: 28.1 kJ/mol

## N#CCC=C=CCc1ccncc1

atom,x (nm),y (nm),z (nm),dx (nm),dy (nm),dz (nm),Fx (kJ/mol/nm),Fy (kJ/mol/nm),Fz (kJ/mol/nm),work (kJ/mol)
N1,0.1678,0.3874,0.0424,0.0084,0.0012,-0.0064,517,-58,467,-0.6
C2,0.1094,0.3306,-0.0393,0.0087,-0.0123,0.0017,-2631,12,-1929,13.2
C3,0.0112,0.2819,-0.1562,-0.0128,-0.0035,-0.0042,3843,2188,-524,27.3
C4,-0.1303,0.2538,-0.1121,-0.0135,0.0029,-0.0032,2418,-867,-786,16.3
C5,-0.1613,0.1290,-0.0925,-0.0085,0.0016,-0.0065,-198,-163,1276,3.4
C6,-0.1789,0.0045,-0.0566,0.0011,0.0020,0.0025,-1062,-304,-2225,3.7
C7,-0.1540,-0.0601,0.0742,-0.0004,-0.0012,-0.0023,-1290,1736,2266,3.4
C8,-0.0335,-0.1365,0.0865,-0.0099,-0.0014,0.0107,7156,-62,-2117,46.7
C9,0.1039,-0.0651,0.0760,0.0058,0.0026,-0.0072,-3849,-632,1619,17.8
C10,0.2219,-0.1412,0.0695,0.0057,-0.0007,-0.0096,-4647,2629,291,15.6
N11,0.2203,-0.2660,0.0642,-0.0009,0.0076,-0.0033,-949,-6989,211,26.5
C12,0.1017,-0.3446,0.0679,-0.0026,-0.0071,0.0075,1926,4349,-806,21.0
C13,-0.0197,-0.2755,0.0648,-0.0004,-0.0020,0.0006,-698,-290,641,-0.6
H14,0.0333,0.3679,-0.2454,0.0100,0.0109,-0.0114,-1048,-2236,2395,31.1
H15,0.0717,0.1948,-0.1860,-0.0039,-0.0010,0.0000,-947,-60,-375,-1.9
H16,-0.1868,0.3385,-0.0971,-0.0003,0.0058,-0.0025,-1572,1296,369,-3.5
H17,-0.2243,-0.0547,-0.1399,-0.0068,0.0077,-0.0025,483,1,862,2.7
H18,-0.2334,-0.1241,0.1062,0.0022,0.0015,0.0030,-957,-462,-351,1.9
H19,-0.1561,0.0166,0.1569,-0.0071,-0.0037,0.0056,233,-333,-904,2.7
H20,0.1012,0.0431,0.1006,0.0000,0.0030,0.0076,316,-696,-529,3.1
H21,0.3096,-0.0945,0.0770,-0.0019,-0.0047,-0.0085,3406,1759,-64,7.1
H22,0.1178,-0.4489,0.0567,0.0084,-0.0038,0.0052,-189,-575,38,-0.4
H23,-0.1105,-0.3321,0.0506,-0.0001,-0.0005,-0.0083,-259,-246,177,0.7

Sum of the work: 237.0 kJ/mol. Energy above the relaxed shape: 247.3 kJ/mol

## OC=C=CC(F)F

atom,x (nm),y (nm),z (nm),dx (nm),dy (nm),dz (nm),Fx (kJ/mol/nm),Fy (kJ/mol/nm),Fz (kJ/mol/nm),work (kJ/mol)
O1,-0.2649,-0.0944,0.0252,0.0000,0.0000,0.0000,33,145,42,0.0
C2,-0.1847,-0.0057,-0.0407,0.0000,0.0000,0.0000,-327,-151,-115,0.0
C3,-0.0651,0.0324,-0.0034,0.0000,0.0000,0.0000,-6738,-2260,-2081,0.0
C4,0.0518,0.0520,0.0191,-0.0037,-0.0171,-0.0128,6033,7005,5554,106.6
C5,0.1766,-0.0046,-0.0149,0.0000,0.0000,0.0000,1526,-2349,-1653,0.0
F6,0.2609,0.0809,-0.0787,0.0000,0.0000,0.0000,-369,150,251,0.0
F7,0.2451,-0.0536,0.0920,0.0000,0.0000,0.0000,-298,290,58,0.0
H8,-0.2195,-0.1240,0.1046,0.0000,0.0000,0.0000,0,-31,-6,0.0
H9,-0.2312,0.0326,-0.1303,0.0000,0.0000,0.0000,-32,64,41,0.0
H10,0.0739,0.1545,0.0960,0.0000,0.0000,0.0000,-455,-2517,-1866,0.0
H11,0.1534,-0.0870,-0.0819,0.0000,0.0000,0.0000,628,-348,-226,0.0

Sum of the work: 106.6 kJ/mol. Energy above the relaxed shape: 120.8 kJ/mol

## CC(=O)C[C@@H](O)/C=C/OC(C)=O

atom,x (nm),y (nm),z (nm),dx (nm),dy (nm),dz (nm),Fx (kJ/mol/nm),Fy (kJ/mol/nm),Fz (kJ/mol/nm),work (kJ/mol)
C1,-0.2636,0.2920,-0.0333,0.0089,-0.0071,-0.0093,-9141,2336,2321,59.8
C2,-0.1648,0.2589,0.0547,-0.0020,0.0019,-0.0152,-1044,-4078,-4235,-29.4
O3,-0.1356,0.3033,0.1514,0.0002,-0.0181,-0.0179,1360,11291,13311,221.2
C4,-0.0932,0.1470,0.0555,-0.0047,0.0168,0.0212,4653,-10622,-9401,199.8
C5,0.0399,0.1052,0.1296,0.0128,0.0039,0.0011,-7198,-912,-282,48.0
O6,-0.0172,0.1042,0.2569,0.0018,0.0191,-0.0049,6236,-10002,-469,88.8
C7,0.1088,-0.0216,0.0849,0.0047,0.0008,-0.0099,1249,2052,5940,25.6
C8,0.0981,-0.0950,-0.0180,0.0154,0.0026,-0.0057,-6106,2724,-3331,34.0
O9,0.1616,-0.2017,-0.0369,0.0001,0.0076,-0.0033,2992,-5942,-1686,19.6
C10,0.1319,-0.2896,-0.1466,-0.0050,-0.0086,0.0001,-4207,5795,-2310,14.5
C11,0.2334,-0.3900,-0.1585,0.0020,0.0066,-0.0026,-3667,-2991,-1554,11.5
O12,0.0360,-0.2545,-0.2268,-0.0158,-0.0018,-0.0004,4304,-2427,3631,32.5
H13,-0.2258,0.3070,-0.1247,0.0061,-0.0075,-0.0008,681,882,-3529,-0.2
H14,-0.3256,0.3910,0.0272,-0.0067,0.0005,0.0155,2031,-2260,-2310,25.3
H15,-0.3620,0.2181,-0.0336,-0.0150,-0.0019,-0.0021,2887,1264,-209,22.6
H16,-0.1672,0.0609,0.0401,-0.0071,0.0134,0.0037,1037,385,832,-0.4
H17,-0.0553,0.1379,-0.0554,-0.0012,-0.0015,0.0137,-433,-84,570,-4.2
H18,0.0983,0.1825,0.1316,0.0023,-0.0040,0.0068,3837,4165,-649,6.1
H19,-0.0631,0.1623,0.2968,-0.0080,-0.0084,0.0098,-4443,6992,2702,-1.6
H20,0.1756,-0.0573,0.1682,-0.0060,-0.0069,0.0032,-296,424,-909,2.0
H21,0.0084,-0.0738,-0.0848,0.0005,0.0070,0.0034,1525,-288,229,0.2
H22,0.2207,-0.4583,-0.0812,-0.0039,-0.0012,-0.0155,-411,-1013,2122,15.0
H23,0.1990,-0.4596,-0.2376,-0.0079,-0.0036,0.0056,920,846,-353,6.1
H24,0.3305,-0.3678,-0.1497,-0.0029,-0.0083,0.0136,3234,1464,-429,13.7

Sum of the work: 810.7 kJ/mol. Energy above the relaxed shape: 810.3 kJ/mol

## O=C(C[C@@H]1CO1)C[C@@H](O)OC(F)(F)F

atom,x (nm),y (nm),z (nm),dx (nm),dy (nm),dz (nm),Fx (kJ/mol/nm),Fy (kJ/mol/nm),Fz (kJ/mol/nm),work (kJ/mol)
O1,0.0713,0.1888,0.0823,0.0063,0.0005,0.0029,-669,354,-148,2.2
C2,0.0143,0.1450,-0.0150,0.0035,0.0016,0.0047,-245,-801,-934,3.3
C3,-0.1298,0.1889,-0.0619,-0.0061,-0.0065,0.0023,4102,3736,-672,25.4
C4,-0.2367,0.1024,-0.0344,0.0020,0.0008,0.0007,-4709,3490,-3483,4.5
C5,-0.2401,0.0056,0.0579,-0.0098,0.0147,-0.0020,1107,-7870,6583,69.9
O6,-0.2292,-0.0273,-0.0801,-0.0018,0.0053,0.0017,463,-1464,-772,5.0
C7,0.0851,0.0342,-0.1042,0.0092,-0.0022,0.0005,-5614,1002,1748,26.5
C8,0.1667,-0.0467,-0.0253,-0.0093,0.0013,0.0028,7878,-2824,1257,36.7
O9,0.2808,0.0233,0.0399,0.0028,-0.0003,0.0103,-1452,-147,-1116,7.8
O10,0.1053,-0.1151,0.0757,0.0086,0.0018,0.0035,-3681,682,1638,12.3
C11,0.1399,-0.2353,0.1134,0.0023,0.0046,0.0075,984,-876,-4146,16.4
F12,0.2689,-0.2326,0.1500,0.0063,0.0107,-0.0015,-1284,-1366,479,11.7
F13,0.1313,-0.3212,-0.0103,-0.0008,0.0037,-0.0128,570,1161,2686,15.3
F14,0.0523,-0.2866,0.1947,-0.0047,-0.0012,-0.0060,950,135,488,3.8
H15,-0.1488,0.2871,-0.0157,-0.0074,-0.0025,-0.0029,95,-353,351,0.4
H16,-0.1204,0.2228,-0.1697,0.0010,0.0087,0.0023,-252,-1022,798,3.7
H17,-0.3364,0.1478,-0.0619,-0.0002,0.0023,-0.0088,976,-182,332,1.8
H18,-0.1366,-0.0221,0.1166,0.0003,0.0070,0.0057,-2468,856,-1230,0.9
H19,-0.3304,-0.0636,0.1112,-0.0103,-0.0202,0.0018,2017,2809,-1349,40.0
H20,0.1280,0.0819,-0.1828,0.0000,-0.0052,0.0035,1518,1021,-2194,6.5
H21,0.0009,-0.0301,-0.1366,0.0022,-0.0033,0.0116,329,384,-360,2.4
H22,0.2227,-0.1288,-0.0824,0.0015,-0.0059,0.0105,-817,1404,110,4.2
H23,0.2383,0.0986,0.0838,0.0021,0.0016,0.0069,198,-129,-63,0.1

Sum of the work: 300.6 kJ/mol. Energy above the relaxed shape: 304.6 kJ/mol